Conformers, computed (gas phase, atoms numbered as in the SMILES, hydrogens last, ±0.1 kcal/mol)

CP(C)ON[C@@H]1CCC[C@@H](CN)C1

| conformer | shape | ΔE (kcal/mol) |
| --- | --- | --- |
| 1 | C1-P2-O4-N5 172°; P2-O4-N5-C6 149°; O4-N5-C6-C7 -76°; C9-C10-C11-N12 -175°; C10-C11-N12-H31 -61°; N5 on C6 axial; C11 on C10 equatorial | 0.00 |
| 2 | C1-P2-O4-N5 -88°; P2-O4-N5-C6 150°; O4-N5-C6-C7 -77°; C9-C10-C11-N12 -176°; C10-C11-N12-H31 167°; N5 on C6 axial; C11 on C10 equatorial | 0.06 |
| 3 | C1-P2-O4-N5 -79°; P2-O4-N5-C6 137°; O4-N5-C6-C7 178°; C9-C10-C11-N12 -63°; C10-C11-N12-H31 173°; N5 on C6 axial; C11 on C10 equatorial | 0.58 |
| 4 | C1-P2-O4-N5 -50°; P2-O4-N5-C6 141°; O4-N5-C6-C7 56°; C9-C10-C11-N12 -175°; C10-C11-N12-H31 169°; N5 on C6 equatorial; C11 on C10 axial | 0.83 |
| 5 | C1-P2-O4-N5 -177°; P2-O4-N5-C6 113°; O4-N5-C6-C7 179°; C9-C10-C11-N12 61°; C10-C11-N12-H31 167°; N5 on C6 axial; C11 on C10 equatorial | 0.88 |

CP(C)ON[C@@H]1c2[nH]ccc2O[C@@H](F)[C@H]1C#N

| conformer | shape | ΔE (kcal/mol) |
| --- | --- | --- |
| 1 | C1-P2-O4-N5 -136°; P2-O4-N5-C6 -112°; O4-N5-C6-C7 70° | 0.00 |
| 2 | C1-P2-O4-N5 163°; P2-O4-N5-C6 -123°; O4-N5-C6-C7 67° | 0.54 |
| 3 | C1-P2-O4-N5 -177°; P2-O4-N5-C6 -156°; O4-N5-C6-C7 71° | 2.55 |
| 4 | C1-P2-O4-N5 176°; P2-O4-N5-C6 -133°; O4-N5-C6-C7 -66° | 2.82 |
| 5 | C1-P2-O4-N5 -80°; P2-O4-N5-C6 122°; O4-N5-C6-C7 168° | 3.61 |

CP(C)ON[C@@H]1c2[nH]ccc2O[C@H](F)[C@H]1C#N

| conformer | shape | ΔE (kcal/mol) |
| --- | --- | --- |
| 1 | C1-P2-O4-N5 -50°; P2-O4-N5-C6 127°; O4-N5-C6-C7 173° | 0.00 |
| 2 | C1-P2-O4-N5 84°; P2-O4-N5-C6 110°; O4-N5-C6-C7 175° | 0.28 |
| 3 | C1-P2-O4-N5 178°; P2-O4-N5-C6 132°; O4-N5-C6-C7 173° | 1.10 |
| 4 | C1-P2-O4-N5 -134°; P2-O4-N5-C6 -112°; O4-N5-C6-C7 69° | 1.44 |
| 5 | C1-P2-O4-N5 -51°; P2-O4-N5-C6 -124°; O4-N5-C6-C7 -64° | 1.98 |

CP(C)ONc1ccsc1

| conformer | shape | ΔE (kcal/mol) |
| --- | --- | --- |
| 1 | C1-P2-O4-N5 -50°; P2-O4-N5-C6 120°; O4-N5-C6-C7 169° | 0.00 |
| 2 | C1-P2-O4-N5 -51°; P2-O4-N5-C6 134°; O4-N5-C6-C7 -53° | 1.11 |
| 3 | C1-P2-O4-N5 -179°; P2-O4-N5-C6 131°; O4-N5-C6-C7 171° | 1.17 |
| 4 | C1-P2-O4-N5 178°; P2-O4-N5-C6 -116°; O4-N5-C6-C7 62° | 2.02 |

CP(C)ONc1nc(NO)nc2c1CCNC2

| conformer | shape | ΔE (kcal/mol) |
| --- | --- | --- |
| 1 | C1-P2-O4-N5 -51°; P2-O4-N5-C6 -157°; O4-N5-C6-N7 -135°; N7-C8-N9-O10 163°; C8-N9-O10-H26 12°; hydrogen bond O10-H···N11 1.94 Å | 0.00 |
| 2 | C1-P2-O4-N5 -50°; P2-O4-N5-C6 156°; O4-N5-C6-N7 136°; N7-C8-N9-O10 -163°; C8-N9-O10-H26 -12°; hydrogen bond O10-H···N11 1.94 Å | 0.04 |
| 3 | C1-P2-O4-N5 -49°; P2-O4-N5-C6 155°; O4-N5-C6-N7 137°; N7-C8-N9-O10 -19°; C8-N9-O10-H26 12°; hydrogen bond O10-H···N7 1.96 Å | 0.90 |
| 4 | C1-P2-O4-N5 -52°; P2-O4-N5-C6 153°; O4-N5-C6-N7 132°; N7-C8-N9-O10 -163°; C8-N9-O10-H26 -13°; hydrogen bond O10-H···N11 1.94 Å | 0.90 |
| 5 | C1-P2-O4-N5 -87°; P2-O4-N5-C6 164°; O4-N5-C6-N7 136°; N7-C8-N9-O10 -163°; C8-N9-O10-H26 -13°; hydrogen bond O10-H···N11 1.94 Å | 1.14 |

CP(C)Oc1ccc(O)c(S(N)(=O)=O)c1NC(=O)n1cnnn1

| conformer | shape | ΔE (kcal/mol) |
| --- | --- | --- |
| 1 | C1-P2-O4-C5 -162°; P2-O4-C5-C6 -111°; C7-C8-O9-H32 163°; C8-C10-S11-N12 -85°; C10-S11-N12-H33 -61°; hydrogen bond O9-H···O13 1.73 Å; hydrogen bond N12-H···O18 1.97 Å | 0.00 |
| 2 | C1-P2-O4-C5 -148°; P2-O4-C5-C6 -31°; C7-C8-O9-H32 -160°; C8-C10-S11-N12 85°; C10-S11-N12-H33 -69°; hydrogen bond O9-H···O13 1.74 Å; hydrogen bond N12-H···O18 1.98 Å | 0.52 |
| 3 | C1-P2-O4-C5 146°; P2-O4-C5-C6 42°; C7-C8-O9-H32 178°; C8-C10-S11-N12 -111°; C10-S11-N12-H33 64°; hydrogen bond O9-H···O13 1.74 Å; hydrogen bond N16-H···O14 2.25 Å | 1.87 |
| 4 | C1-P2-O4-C5 92°; P2-O4-C5-C6 63°; C7-C8-O9-H32 -179°; C8-C10-S11-N12 119°; C10-S11-N12-H33 140°; hydrogen bond O9-H···O14 1.74 Å; hydrogen bond N16-H···O13 2.19 Å | 2.98 |
| 5 | C1-P2-O4-C5 82°; P2-O4-C5-C6 19°; C7-C8-O9-H32 177°; C8-C10-S11-N12 9°; C10-S11-N12-H33 112°; hydrogen bond N16-H···O13 2.26 Å | 6.70 |